# Enthalpies of isomers, computed (isolated molecules, 298.15 K)

## C5H7FO3 (±0.8 kJ/mol)

isomer	relative enthalpy (kJ/mol)
O=C1O[C@H](CO)C[C@H]1F	0
O=C1O[C@H](CO)C[C@@H]1F	1

## C6H11F3N2O2 (±2 kJ/mol)

isomer	relative enthalpy (kJ/mol)
CN(COC(F)(F)F)C(=O)CCN	0
CN(C)CNC(=O)OCC(F)(F)F	1
CN(C)[C@H](N)C(=O)OCC(F)(F)F	43
CO[C@H]1NCC[C@H](OC(F)(F)F)N1	47
CN(C)CN(C=O)COC(F)(F)F	50
CC[C@H]1CO[C@](NO)(C(F)(F)F)N1	183

## C11H18O2 (±1 kJ/mol)

isomer	relative enthalpy (kJ/mol)
C=C[C@H](CCO)C[C@H](C=C)[C@H]1CO1	0
C=C[C@H](CCO)C[C@@H](C=C)[C@@H]1CO1	6
C=C[C@H](CCO)C[C@H](C=C)[C@@H]1CO1	6
C=C[C@H](CCO)C[C@@H](C=C)[C@H]1CO1	8

## C11H13N3O4 (±1.2 kJ/mol)

isomer	relative enthalpy (kJ/mol)
CO/C(CC(N)=O)=N/Cc1ccc([N+](=O)[O-])cc1	0
CO/C(CC(N)=O)=N\Cc1ccc([N+](=O)[O-])cc1	14

## C12H11N3O2 (±1.1 kJ/mol)

isomer	relative enthalpy (kJ/mol)
C=C[C@H](C#N)N/C=C/c1ccc([N+](=O)[O-])cc1	0
C=C[C@H](C#N)N/C=C\c1ccc([N+](=O)[O-])cc1	5

## C9H10N2 (±0.9 kJ/mol)

isomer	relative enthalpy (kJ/mol)
N#CC/C=C\[C@H]1C[C@@H]1CC#N	0
N#CC/C=C/[C@H]1C[C@H]1CC#N	1
N#CC/C=C/[C@H]1C[C@@H]1CC#N	2
N#CC/C=C\[C@H]1C[C@H]1CC#N	5

## C8H7NO2 (±0.9 kJ/mol)

isomer	relative enthalpy (kJ/mol)
CC#C[C@H]1COC(=O)[C@@H]1C#N	0
CC#C[C@H]1COC(=O)[C@H]1C#N	2

## C11H22FN3O2S (±1.2 kJ/mol)

isomer	relative enthalpy (kJ/mol)
NC[C@]12CCCNC[C@@]1(S(N)(=O)=O)CCC[C@@H]2F	0
NC[C@]12CCCNC[C@@]1(S(N)(=O)=O)CCC[C@H]2F	4
NC[C@]12CCCNC[C@]1(S(N)(=O)=O)CCC[C@@H]2F	15
NC[C@]12CCCNC[C@]1(S(N)(=O)=O)CCC[C@H]2F	42